# Computed reaction thermochemistry (gas phase, 298.15 K, machine-learned potential, ±0.02 eV)

reaction	type	heat of reaction (eV)	ΔG (eV)	log10 K
C=CCCSC(C)=O + C -> C=CCC + CSC(C)=O	exchange of groups with methane	0.162	0.061	-1.0
C=CCCSC(C)=O + OO -> C=CCCS(=O)C(C)=O + O	oxidation of the sulfur atom with hydrogen peroxide	-1.796	-1.734	29.3
C=CCCSC(C)=O + C -> C=C + CCCSC(C)=O	exchange of groups with methane	0.209	0.177	-3.0
C=CCCSC(C)=O + Br -> CC(=O)SCCCCBr	addition of hydrogen bromide to the C=C bond	-0.736	-0.244	4.1
C=CCCSC(C)=O + [H][H] -> CCCCSC(C)=O	hydrogenation of the C=C bond	-1.315	-0.939	15.9
C=CCCSC(C)=O + Cl -> CC(=O)SCCCCCl	addition of hydrogen chloride to the C=C bond	-0.649	-0.173	2.9
C=CCCSC(C)=O + BrBr -> CC(=O)SCCC(Br)CBr	addition of bromine to the C=C bond	-1.269	-0.707	11.9